# Conformers (computed, isolated molecules, atoms numbered as in the SMILES, hydrogens last, from a machine-learned potential, ±0.1 kcal/mol)

## O=C1N[C@@H]([C@H]2CO2)[C@H]1Cl

conformer: shape; ΔE (kcal/mol)
- 1: N3-C4-C5-C6 -153°; 0.00
- 2: N3-C4-C5-C6 -35°; 1.93
- 3: N3-C4-C5-C6 83°; 5.88

## C=CCC(=O)C(N)=O

conformer: shape | ΔE (kcal/mol)
- 1: C1-C2-C3-C4 -110°; C2-C3-C4-O5 110°; C3-C4-C6-N7 176°; C4-C6-N7-H14 1° | 0.00
- 2: C1-C2-C3-C4 127°; C2-C3-C4-O5 5°; C3-C4-C6-N7 -180°; C4-C6-N7-H14 180° | 0.07
- 3: C1-C2-C3-C4 -102°; C2-C3-C4-O5 -92°; C3-C4-C6-N7 -172°; C4-C6-N7-H14 -3° | 0.27
- 4: C1-C2-C3-C4 -32°; C2-C3-C4-O5 100°; C3-C4-C6-N7 173°; C4-C6-N7-H14 3° | 1.27

## COc1cocc1C(F)(F)F

- 1: C1-O2-C3-C4 0°; C6-C7-C8-F9 120° | 0.00
- 2: C1-O2-C3-C4 -123°; C6-C7-C8-F9 105° | 2.79

## O/N=C/N1CCC[C@@H](O)[C@@H]2OCC[C@@H]21

- 1: H15-O1-N2-C3 178°; N2-C3-N4-C5 151°; C7-C8-O9-H24 67° | 0.00
- 2: H15-O1-N2-C3 -179°; N2-C3-N4-C5 7°; C7-C8-O9-H24 163°; hydrogen bond O9-H···O11 2.04 Å | 0.52
- 3: H15-O1-N2-C3 -178°; N2-C3-N4-C5 -146°; C7-C8-O9-H24 157°; hydrogen bond O9-H···O11 2.00 Å | 0.85
- 4: H15-O1-N2-C3 177°; N2-C3-N4-C5 4°; C7-C8-O9-H24 169°; hydrogen bond O9-H···O11 2.22 Å | 1.17
- 5: H15-O1-N2-C3 -176°; N2-C3-N4-C5 -153°; C7-C8-O9-H24 167°; hydrogen bond O9-H···O11 2.21 Å | 1.64